## Computed isomers (gas phase, 298.15 K)

### C8H12O3 (±0.02 eV)

{"isomer": "C=CO[C@@H](C)/C=C/C(=O)OC", "enthalpy_above_the_lowest_of_these_ev": 1.774}
{"isomer": "COC(=O)[C@@H]1CC[C@H]1C(C)=O", "enthalpy_above_the_lowest_of_these_ev": 1.031}
{"isomer": "CCC(=O)OC(=O)CC1CC1", "enthalpy_above_the_lowest_of_these_ev": 0.877}
{"isomer": "C=C(C)CC(=O)CCC(=O)O", "enthalpy_above_the_lowest_of_these_ev": 0.343}
{"isomer": "CC(=O)O[C@@H]1CCCCC1=O", "enthalpy_above_the_lowest_of_these_ev": 0.000}

### C10H14O4 (±0.01 eV)

{"isomer": "COC(=O)[C@@H]1CCC(=O)[C@H](C(C)=O)C1", "enthalpy_above_the_lowest_of_these_ev": 0.034}
{"isomer": "COC(=O)[C@@H]1CCC(=O)[C@@H](C(C)=O)C1", "enthalpy_above_the_lowest_of_these_ev": 0.000}

### C11H23NO3 (±0.011 eV)

{"isomer": "CO[C@@H]1C[C@@H](CN)CC[C@](CO)(OC)C1", "enthalpy_above_the_lowest_of_these_ev": 0.060}
{"isomer": "CO[C@@H]1C[C@@H](CN)CC[C@@](CO)(OC)C1", "enthalpy_above_the_lowest_of_these_ev": 0.058}
{"isomer": "CO[C@@H]1C[C@H](CN)CC[C@](CO)(OC)C1", "enthalpy_above_the_lowest_of_these_ev": 0.008}
{"isomer": "CO[C@@H]1C[C@H](CN)CC[C@@](CO)(OC)C1", "enthalpy_above_the_lowest_of_these_ev": 0.000}